# Geometry (computed, isolated molecules, Å, at the energy minimum)

## FC(F)(F)c1ccno1, C4H2F3NO

11
C4H2F3NO
F -0.507 2.083 -1.053
C -0.975 1.382 -0.022
F -2.267 1.141 -0.235
F -0.882 2.137 1.071
C -0.196 0.115 0.119
C 0.838 -0.392 -0.588
C 1.093 -1.619 0.080
N 0.281 -1.813 1.086
O -0.552 -0.701 1.117
H 1.332 0.035 -1.439
H 1.837 -2.367 -0.136

Rotational constants (GHz): 3.620, 1.236, 1.097

## COc1ccc(/C=C/B(O)O)cc1, C9H11BO3

24
C9H11BO3
C 3.983 -1.036 -2.260
O 2.617 -0.935 -2.616
C 1.749 -0.602 -1.628
C 0.405 -0.508 -2.008
C -0.558 -0.174 -1.079
C -0.219 0.080 0.259
C -1.202 0.444 1.280
C -2.531 0.589 1.125
B -3.447 0.986 2.313
O -4.802 1.150 2.192
O -2.898 1.188 3.545
C 1.123 -0.021 0.617
C 2.110 -0.358 -0.308
H 4.510 -1.304 -3.169
H 4.363 -0.084 -1.885
H 4.137 -1.810 -1.507
H 0.147 -0.703 -3.039
H -1.589 -0.107 -1.397
H -0.792 0.614 2.271
H -2.962 0.423 0.141
H -5.122 0.996 1.304
H -3.565 1.429 4.190
H 1.408 0.169 1.643
H 3.138 -0.425 0.014

Rotational constants (GHz): 3.251, 0.268, 0.248

## COc1ccc(/C=C\B(O)O)cc1, C9H11BO3

24
C9H11BO3
C -2.074 3.473 0.587
O -2.207 2.259 1.302
C -1.557 1.177 0.805
C -1.707 -0.008 1.531
C -1.088 -1.165 1.102
C -0.282 -1.178 -0.046
C 0.366 -2.431 -0.476
C 1.637 -2.585 -0.888
B 2.810 -1.552 -0.875
O 3.945 -1.913 -1.539
O 2.819 -0.358 -0.212
C -0.164 0.006 -0.770
C -0.787 1.183 -0.354
H -1.031 3.791 0.541
H -2.471 3.380 -0.425
H -2.653 4.208 1.136
H -2.317 0.006 2.423
H -1.216 -2.078 1.669
H -0.277 -3.307 -0.440
H 1.909 -3.587 -1.206
H 4.629 -1.246 -1.449
H 1.983 -0.163 0.216
H 0.411 0.011 -1.686
H -0.674 2.078 -0.946

Rotational constants (GHz): 1.783, 0.390, 0.342

## C=CCCC(O)(O)C(F)F, C6H10F2O2

20
C6H10F2O2
C 0.956 0.656 2.608
C -0.139 0.897 1.883
C -0.132 1.495 0.510
C -0.768 0.608 -0.563
C 0.033 -0.650 -0.868
O 1.315 -0.245 -1.250
O 0.068 -1.562 0.197
C -0.623 -1.459 -1.989
F 0.239 -2.427 -2.394
F -0.872 -0.676 -3.063
H 0.893 0.231 3.599
H 1.940 0.891 2.224
H -1.111 0.646 2.298
H 0.889 1.741 0.219
H -0.697 2.430 0.537
H -1.773 0.306 -0.260
H -0.856 1.177 -1.487
H 1.798 -1.037 -1.509
H 0.388 -1.093 0.976
H -1.548 -1.931 -1.667

Rotational constants (GHz): 2.692, 0.775, 0.700

## N#CC[C@@H]1[C@@H](OC(=O)n2nc(S)cc2N)COCN1C(F)(F)F, C11H12F3N5O3S

35
C11H12F3N5O3S
N -2.843 1.502 0.559
C -1.887 1.365 1.193
C -0.638 1.183 1.934
C -0.102 -0.253 1.924
C -0.191 -0.906 0.547
O 0.541 -0.023 -0.317
C 0.221 -0.087 -1.608
O -0.512 -0.907 -2.107
N 0.843 0.916 -2.323
N 1.583 1.908 -1.698
C 1.925 2.701 -2.690
S 2.888 4.133 -2.431
C 1.438 2.275 -3.953
C 0.743 1.124 -3.686
N 0.112 0.242 -4.513
C 0.470 -2.278 0.580
O -0.091 -3.064 1.614
C 0.063 -2.437 2.865
N -0.625 -1.159 2.959
C -2.021 -1.243 3.142
F -2.720 -1.562 2.040
F -2.507 -0.075 3.568
F -2.307 -2.161 4.061
H -0.764 1.531 2.957
H 0.110 1.808 1.447
H 0.961 -0.165 2.163
H -1.221 -0.981 0.206
H 3.003 3.939 -1.113
H 1.587 2.740 -4.910
H -0.175 0.619 -5.397
H -0.539 -0.381 -4.063
H 0.306 -2.806 -0.354
H 1.547 -2.145 0.740
H -0.321 -3.119 3.612
H 1.122 -2.232 3.051

Rotational constants (GHz): 0.488, 0.124, 0.116